Proton affinities (computed, gas phase, 298.15 K, machine-learned potential, ±2 kJ/mol):

**C=CCCC(C=C)OC(F)(F)F**

| ion formed | atom | proton affinity (kJ/mol) |
| --- | --- | --- |
| C=CCCC(C=C)[OH+]C(F)(F)F | O | 752 |

**C=Cc1cc(CC)[nH]n1**

| ion formed | atom | proton affinity (kJ/mol) |
| --- | --- | --- |
| C=Cc1cc(CC)[nH][nH+]1 | N | 930 |

**C=CCOC(Br)C=C**

| ion formed | atom | proton affinity (kJ/mol) |
| --- | --- | --- |
| C=CC[OH+]C(Br)C=C | O | 792 |

**CC(C)C1CCCC(C(C)(C)C)O1**

| ion formed | atom | proton affinity (kJ/mol) |
| --- | --- | --- |
| CC(C)C1CCCC(C(C)(C)C)[OH+]1 | O | 875 |

**C=C=CCB(O)O**

| ion formed | atom | proton affinity (kJ/mol) |
| --- | --- | --- |
| C=C=CCB(O)[OH2+] | O | 792 |

**COC(=O)PCOc1ccccc1**

| ion formed | atom | proton affinity (kJ/mol) |
| --- | --- | --- |
| COC(=[OH+])PCOc1ccccc1 | O | 865 |
| COC(=O)[PH2+]COc1ccccc1 | P | 841 |

**NCC(N)C(=O)OCCc1ccccc1**

| ion formed | atom | proton affinity (kJ/mol) |
| --- | --- | --- |
| NC(C[NH3+])C(=O)OCCc1ccccc1 | N | 978 |
| NCC([NH3+])C(=O)OCCc1ccccc1 | N | 976 |